Bond dissociation enthalpies (calculated, gas phase, 298.15 K, some bonds left out, from a machine-learned potential, ±0.5 kcal/mol)

COC1(S(C)(=O)=O)CCCCC(C=O)N1

bond,radicals formed,bond dissociation enthalpy (kcal/mol)
C-O,C[O] + CS(=O)(=O)[C]1CCCCC(C=O)N1,77.1
C-S,CO[C]1CCCCC(C=O)N1 + C[S](=O)=O,66.0
C-C,COC1(S(C)(=O)=O)CCCC[CH]N1 + [CH]=O,77.5
C-H,[CH2]OC1(S(C)(=O)=O)CCCCC(C=O)N1 + [H],97.1
C-H,[CH2]S(=O)(=O)C1(OC)CCCCC(C=O)N1 + [H],103.1
C-H,COC1(S(C)(=O)=O)[CH]CCCC(C=O)N1 + [H],96.2
C-H,COC1(S(C)(=O)=O)C[CH]CCC(C=O)N1 + [H],98.9
C-H,COC1(S(C)(=O)=O)CC[CH]CC(C=O)N1 + [H],98.9
C-H,COC1(S(C)(=O)=O)CCC[CH]C(C=O)N1 + [H],99.8
C-H,COC1(S(C)(=O)=O)CCCC[C](C=O)N1 + [H],79.6
C-H,COC1(S(C)(=O)=O)CCCCC([C]=O)N1 + [H],90.7
N-H,COC1(S(C)(=O)=O)CCCCC(C=O)[N]1 + [H],98.7

CC(=O)OC(C)CP(C)C

bond,radicals formed,bond dissociation enthalpy (kcal/mol)
C-C,[CH3] + CC(CP(C)C)O[C]=O,93.7
C-O,C[C]=O + CC([O])CP(C)C,101.3
C-O,CC([O])=O + C[CH]CP(C)C,88.9
C-C,CC(=O)O[CH]CP(C)C + [CH3],88.8
C-C,C[CH]OC(C)=O + [CH2]P(C)C,83.9
C-P,[CH2]C(C)OC(C)=O + C[P]C,74.0
C-P,C[P]CC(C)OC(C)=O + [CH3],74.6
C-H,[CH2]C(=O)OC(C)CP(C)C + [H],98.4
C-H,C[C](CP(C)C)OC(C)=O + [H],97.7
C-H,[CH2]C(CP(C)C)OC(C)=O + [H],102.9
C-H,CC(=O)OC(C)[CH]P(C)C + [H],95.9
C-H,[CH2]P(C)CC(C)OC(C)=O + [H],97.8

C=CCC(=O)N(C)CC#N

bond,radicals formed,bond dissociation enthalpy (kcal/mol)
C-C,[CH]=C + [CH2]C(=O)N(C)CC#N,97.1
C-C,[CH2]C=C + CN([C]=O)CC#N,71.9
C-N,C=CC[C]=O + C[N]CC#N,91.0
C-N,C=CCC(=O)[N]CC#N + [CH3],91.2
C-N,C=CCC(=O)[N]C + [CH2]C#N,80.6
C-C,[CH2]N(C)C(=O)CC=C + [C]#N,109.7
C-H,[CH]=CCC(=O)N(C)CC#N + [H],111.8
C-H,C=[C]CC(=O)N(C)CC#N + [H],107.9
C-H,C=C[CH]C(=O)N(C)CC#N + [H],85.7
C-H,[CH2]N(CC#N)C(=O)CC=C + [H],94.3
C-H,C=CCC(=O)N(C)[CH]C#N + [H],84.4

COC(=O)c1ccnc(NC(C)=O)n1

bond,radicals formed,bond dissociation enthalpy (kcal/mol)
C-O,[CH3] + CC(=O)Nc1nccc(C([O])=O)n1,89.1
C-O,C[O] + CC(=O)Nc1nccc([C]=O)n1,102.0
C-C,CO[C]=O + CC(=O)Nc1n[c]ccn1,99.2
C-N,COC(=O)c1ccn[c]n1 + CC([NH])=O,113.5
C-N,COC(=O)c1ccnc([NH])n1 + C[C]=O,92.7
C-C,COC(=O)c1ccnc(N[C]=O)n1 + [CH3],89.3
C-H,[CH2]OC(=O)c1ccnc(NC(C)=O)n1 + [H],99.5
C-H,COC(=O)c1[c]cnc(NC(C)=O)n1 + [H],117.3
C-H,COC(=O)c1c[c]nc(NC(C)=O)n1 + [H],107.5
N-H,COC(=O)c1ccnc([N]C(C)=O)n1 + [H],107.6
C-H,[CH2]C(=O)Nc1nccc(C(=O)OC)n1 + [H],97.8